## Acidities (computed, isolated molecules, 298.15 K, from a machine-learned potential, ±0.5 kcal/mol)

### CSc1cccc(NCC(N)=O)c1

{"ion_formed": "CSc1cccc(NCC([NH-])=O)c1", "atom": "N", "deprotonation_enthalpy_kcal_per_mol": 349.0}
{"ion_formed": "CSc1cccc([N-]CC(N)=O)c1", "atom": "N", "deprotonation_enthalpy_kcal_per_mol": 351.9}
{"ion_formed": "CSc1cccc(N[CH-]C(N)=O)c1", "atom": "C", "deprotonation_enthalpy_kcal_per_mol": 364.2}

### C=CCNS(=O)(=O)CC1CC1

{"ion_formed": "C=CC[N-]S(=O)(=O)CC1CC1", "atom": "N", "deprotonation_enthalpy_kcal_per_mol": 344.8}
{"ion_formed": "C=CCNS(=O)(=O)[CH-]C1CC1", "atom": "C", "deprotonation_enthalpy_kcal_per_mol": 366.2}

### C1CNOC1

{"ion_formed": "C1C[N-]OC1", "atom": "N", "deprotonation_enthalpy_kcal_per_mol": 383.5}

### CS(=O)(=O)C(CC=O)Cc1ccc([N+](=O)[O-])cc1

{"ion_formed": "CS(=O)(=O)C([CH-]C=O)Cc1ccc([N+](=O)[O-])cc1", "atom": "C", "deprotonation_enthalpy_kcal_per_mol": 336.1}
{"ion_formed": "CS(=O)(=O)[C-](CC=O)Cc1ccc([N+](=O)[O-])cc1", "atom": "C", "deprotonation_enthalpy_kcal_per_mol": 349.0}
{"ion_formed": "[CH2-]S(=O)(=O)C(CC=O)Cc1ccc([N+](=O)[O-])cc1", "atom": "C", "deprotonation_enthalpy_kcal_per_mol": 353.6}

### CS(=O)(=O)C1CC(C2CC2)CO1

{"ion_formed": "[CH2-]S(=O)(=O)C1CC(C2CC2)CO1", "atom": "C", "deprotonation_enthalpy_kcal_per_mol": 365.3}
{"ion_formed": "CS(=O)(=O)[C-]1CC(C2CC2)CO1", "atom": "C", "deprotonation_enthalpy_kcal_per_mol": 373.7}

### CCCNC(=O)CCc1ccccc1

{"ion_formed": "CCC[N-]C(=O)CCc1ccccc1", "atom": "N", "deprotonation_enthalpy_kcal_per_mol": 356.8}
{"ion_formed": "CCCNC(=O)[CH-]Cc1ccccc1", "atom": "C", "deprotonation_enthalpy_kcal_per_mol": 371.4}

### NC(=O)C1C=CCC=C1

{"ion_formed": "NC(=O)[C-]1C=CCC=C1", "atom": "C", "deprotonation_enthalpy_kcal_per_mol": 352.3}
{"ion_formed": "[NH-]C(=O)C1C=CCC=C1", "atom": "N", "deprotonation_enthalpy_kcal_per_mol": 357.8}

### COC(CS(C)=O)=NCc1ccc(N)cc1

{"ion_formed": "COC([CH-]S(C)=O)=NCc1ccc(N)cc1", "atom": "C", "deprotonation_enthalpy_kcal_per_mol": 352.1}
{"ion_formed": "COC(CS(C)=O)=NCc1ccc([NH-])cc1", "atom": "N", "deprotonation_enthalpy_kcal_per_mol": 358.8}
{"ion_formed": "[CH2-]S(=O)CC(=NCc1ccc(N)cc1)OC", "atom": "C", "deprotonation_enthalpy_kcal_per_mol": 369.1}

### C1CSC2NCCC2CN1

{"ion_formed": "C1CSC2NCCC2C[N-]1", "atom": "N", "deprotonation_enthalpy_kcal_per_mol": 382.4}